## Vibrations (computed, gas phase, harmonic)

### C#CCCC(=O)OCCC, C8H12O2

Vibrational wavenumbers, cm⁻¹: 35, 50, 60, 77, 105, 169, 185, 219, 277, 308, 334, 383, 464, 513, 586, 647, 654, 722, 772, 788, 898, 921, 934, 977, 989, 1046, 1078, 1102, 1139, 1182, 1196, 1218, 1282, 1314, 1318, 1323, 1384, 1408, 1420, 1436, 1471, 1487, 1488, 1505, 1517, 1520, 1791, 2178, 3042, 3046, 3058, 3064, 3072, 3087, 3100, 3112, 3118, 3120, 3130, 3464
Zero-point energy: 486.2 kJ/mol
Entropy at 298.15 K (vibrations below 60 cm^-1 counted as 60): 453.3 J/(mol K)
Rotational constants (GHz): 3.531, 0.481, 0.438

### C#CCCC(=O)OCO, C6H8O3

Vibrational wavenumbers, cm⁻¹: 43, 50, 97, 124, 156, 222, 323, 331, 354, 496, 529, 555, 616, 649, 656, 738, 789, 894, 974, 989, 1047, 1075, 1086, 1136, 1198, 1213, 1308, 1318, 1328, 1410, 1429, 1464, 1469, 1487, 1522, 1776, 2180, 3064, 3073, 3076, 3101, 3120, 3180, 3466, 3802
Zero-point energy: 352.4 kJ/mol
Entropy at 298.15 K (vibrations below 60 cm^-1 counted as 60): 408.9 J/(mol K)
Rotational constants (GHz): 6.365, 0.632, 0.601

### C#CCCC(=O)OCOC(F)(F)F, C7H7F3O3

Vibrational wavenumbers, cm⁻¹: 20, 30, 41, 65, 80, 107, 130, 187, 245, 315, 332, 356, 428, 456, 502, 538, 580, 613, 650, 656, 658, 676, 724, 787, 863, 890, 975, 1041, 1046, 1090, 1102, 1162, 1184, 1199, 1209, 1269, 1311, 1319, 1328, 1359, 1415, 1462, 1468, 1487, 1518, 1821, 2180, 3064, 3072, 3100, 3120, 3124, 3199, 3464
Zero-point energy: 365.0 kJ/mol
Entropy at 298.15 K (vibrations below 60 cm^-1 counted as 60): 485.6 J/(mol K)
Rotational constants (GHz): 1.969, 0.295, 0.281

### C#CCCC(=O)OCc1ccc(OC)cc1, C13H14O3

Vibrational wavenumbers, cm⁻¹: 33, 36, 42, 56, 89, 93, 137, 153, 203, 221, 262, 267, 300, 329, 356, 381, 423, 430, 479, 521, 530, 568, 641, 646, 650, 658, 714, 729, 774, 827, 836, 845, 854, 862, 945, 962, 977, 996, 1018, 1033, 1035, 1060, 1081, 1131, 1178, 1183, 1197, 1213, 1243, 1246, 1262, 1281, 1298, 1337, 1359, 1360, 1381, 1413, 1457, 1480, 1480, 1486, 1498, 1506, 1518, 1557, 1632, 1664, 1787, 2176, 3023, 3062, 3075, 3090, 3091, 3107, 3143, 3150, 3159, 3176, 3197, 3204, 3222, 3455
Zero-point energy: 637.2 kJ/mol
Entropy at 298.15 K (vibrations below 60 cm^-1 counted as 60): 527.6 J/(mol K)
Rotational constants (GHz): 0.927, 0.333, 0.292

### C#CCCOC(=O)CC(C)=O, C8H10O3

Vibrational wavenumbers, cm⁻¹: 28, 39, 58, 66, 101, 114, 137, 191, 290, 316, 343, 363, 427, 462, 509, 543, 645, 656, 660, 744, 791, 842, 864, 902, 969, 988, 1035, 1063, 1083, 1099, 1180, 1201, 1263, 1297, 1324, 1338, 1354, 1400, 1425, 1454, 1475, 1483, 1486, 1503, 1780, 1810, 2178, 3046, 3067, 3071, 3094, 3114, 3116, 3129, 3160, 3168, 3464
Zero-point energy: 434.9 kJ/mol
Entropy at 298.15 K (vibrations below 60 cm^-1 counted as 60): 467.9 J/(mol K)
Rotational constants (GHz): 2.510, 0.511, 0.467

### C#CCCOC(=O)CC1CC1, C9H12O2

Vibrational wavenumbers, cm⁻¹: 23, 35, 52, 74, 122, 158, 191, 298, 320, 335, 370, 377, 448, 554, 644, 653, 655, 735, 780, 820, 823, 851, 855, 913, 918, 973, 1015, 1031, 1050, 1076, 1079, 1100, 1134, 1146, 1202, 1224, 1249, 1260, 1284, 1309, 1338, 1373, 1419, 1423, 1474, 1479, 1480, 1496, 1520, 1792, 2179, 3057, 3064, 3087, 3108, 3126, 3144, 3149, 3153, 3181, 3231, 3244, 3465
Zero-point energy: 503.2 kJ/mol
Entropy at 298.15 K (vibrations below 60 cm^-1 counted as 60): 451.0 J/(mol K)
Rotational constants (GHz): 1.483, 0.789, 0.596